Calculated proton affinities of C=CCOC=CF (isolated molecules, 298.15 K, machine-learned potential, ±0.019 eV):

{"ion_formed": "C=CC[OH+]C=CF", "atom": "O", "proton_affinity_ev": 8.132}